Bonds broken and formed, calculated (gas phase, 298.15 K, bond dissociation enthalpies in kJ/mol, machine-learned potential, ±1.9 kJ/mol):

CCC(C)(C)CBr + S -> CS + CC(C)(C)CBr: ΔH 16.1 kJ/mol
  broken: C-C in CCC(C)(C)CBr 373.8, S-H in S 380.5
  formed: C-S in CS 311.1, C-H in CC(C)(C)CBr 427.1

C=CCC(=O)C=CC(O)SC + ClCl -> C=CCCl + CSC(O)C=CC(=O)Cl: ΔH -112.8 kJ/mol
  broken: C-C in C=CCC(=O)C=CC(O)SC 286.8, Cl-Cl in ClCl 242.0
  formed: C-Cl in C=CCCl 290.4, C-Cl in CSC(O)C=CC(=O)Cl 351.2

C=CC=CC#CC + F -> CC#CC=CF + C=C: ΔH 80.8 kJ/mol
  broken: C-C in C=CC=CC#CC 496.9, F-H in F 570.3
  formed: C-F in CC#CC=CF 524.3, C-H in C=C 462.1